# Bond strengths, calculated (gas phase, 298.15 K, ±2 kJ/mol)

## Fc1cccc2ccccc12

| bond | radicals formed | bond dissociation enthalpy (kJ/mol) |
| --- | --- | --- |
| C-F | [F] + [c]1cccc2ccccc12 | 529.6 |
| C-H | Fc1[c]ccc2ccccc12 + [H] | 483.0 |
| C-H | Fc1cccc2ccc[c]c12 + [H] | 477.4 |
| C-H | Fc1cc[c]c2ccccc12 + [H] | 476.6 |
| C-H | Fc1cccc2[c]cccc12 + [H] | 474.0 |
| C-H | Fc1c[c]cc2ccccc12 + [H] | 473.2 |
| C-H | Fc1cccc2cc[c]cc12 + [H] | 472.7 |
| C-H | Fc1cccc2c[c]ccc12 + [H] | 472.2 |

## CCCc1ccncc1

| bond | radicals formed | bond dissociation enthalpy (kJ/mol) |
| --- | --- | --- |
| C-H | CCCc1[c]cncc1 + [H] | 473.0 |
| C-H | CCCc1c[c]ncc1 + [H] | 448.6 |
| C-C | [CH2]CC + [c]1ccncc1 | 430.2 |
| C-H | [CH2]CCc1ccncc1 + [H] | 425.0 |
| C-H | C[CH]Cc1ccncc1 + [H] | 414.8 |
| C-C | [CH3] + [CH2]Cc1ccncc1 | 377.4 |
| C-H | CC[CH]c1ccncc1 + [H] | 370.5 |
| C-C | [CH2]C + [CH2]c1ccncc1 | 326.0 |

## CC(=O)NCOC(=O)C=CCC#N

| bond | radicals formed | bond dissociation enthalpy (kJ/mol) |
| --- | --- | --- |
| C-H | CC(=O)NCOC(=O)[C]=CCC#N + [H] | 476.8 |
| C-H | CC(=O)NCOC(=O)C=[C]CC#N + [H] | 465.5 |
| N-H | CC(=O)[N]COC(=O)C=CCC#N + [H] | 465.2 |
| C-C | CC(=O)NCO[C]=O + [CH]=CCC#N | 447.0 |
| C-C | [CH2]C=CC(=O)OCNC(C)=O + [C]#N | 429.2 |
| C-O | CC(=O)NC[O] + N#CCC=C[C]=O | 423.0 |
| C-N | C[C]=O + N#CCC=CC(=O)OC[NH] | 414.5 |
| C-H | CC(=O)N[CH]OC(=O)C=CCC#N + [H] | 412.0 |
| C-N | CC([NH])=O + [CH2]OC(=O)C=CCC#N | 411.8 |
| C-H | [CH2]C(=O)NCOC(=O)C=CCC#N + [H] | 411.6 |
| C-C | [CH]=CC(=O)OCNC(C)=O + [CH2]C#N | 396.9 |
| C-C | [CH3] + N#CCC=CC(=O)OCN[C]=O | 373.5 |
| C-O | [CH2]NC(C)=O + N#CCC=CC([O])=O | 366.0 |
| C-H | CC(=O)NCOC(=O)C=C[CH]C#N + [H] | 338.0 |

## CCCC(C)(C)Cc1ccccc1

| bond | radicals formed | bond dissociation enthalpy (kJ/mol) |
| --- | --- | --- |
| C-H | CCCC(C)(C)Cc1cc[c]cc1 + [H] | 472.2 |
| C-H | CCCC(C)(C)Cc1c[c]ccc1 + [H] | 470.4 |
| C-H | CCCC(C)(C)Cc1[c]cccc1 + [H] | 468.3 |
| C-C | [CH2]C(C)(C)CCC + [c]1ccccc1 | 431.9 |
| C-H | [CH2]C(C)(CCC)Cc1ccccc1 + [H] | 427.0 |
| C-H | [CH2]CCC(C)(C)Cc1ccccc1 + [H] | 424.1 |
| C-H | CC[CH]C(C)(C)Cc1ccccc1 + [H] | 412.2 |
| C-H | C[CH]CC(C)(C)Cc1ccccc1 + [H] | 408.3 |
| C-H | CCCC(C)(C)[CH]c1ccccc1 + [H] | 380.0 |
| C-C | [CH3] + [CH2]CC(C)(C)Cc1ccccc1 | 371.3 |
| C-C | [CH2]C + [CH2]C(C)(C)Cc1ccccc1 | 369.4 |
| C-C | CCC[C](C)Cc1ccccc1 + [CH3] | 361.8 |
| C-C | [CH2]CC + C[C](C)Cc1ccccc1 | 358.2 |
| C-C | CCC[C](C)C + [CH2]c1ccccc1 | 312.0 |